Computed isomers (isolated molecules, 298.15 K)

C6H9ClF3N (±0.9 kJ/mol):

isomer	relative enthalpy (kJ/mol)
FC(F)(F)[C@H]1CCC[C@@H](Cl)N1	17.9
FC(F)(F)[C@H]1CCC[C@H](Cl)N1	0.0

C11H13BrClFN2O3 (±1.2 kJ/mol):

isomer	relative enthalpy (kJ/mol)
CO[C@]1(F)C[C@@H](C)[C@H](Cl)[C@](Br)(C#N)N1C(=O)CC=O	9.2
CO[C@]1(F)C[C@H](C)[C@@H](Cl)[C@](Br)(C#N)N1C(=O)CC=O	1.5
CO[C@]1(F)C[C@H](C)[C@H](Cl)[C@@](Br)(C#N)N1C(=O)CC=O	11.2
CO[C@]1(F)C[C@@H](C)[C@H](Cl)[C@@](Br)(C#N)N1C(=O)CC=O	0.0

C9H15NO (±2 kJ/mol):

isomer	relative enthalpy (kJ/mol)
C=C[C@H](N)O/C=C\C1CCC1	2.6
C=C[C@H](O/C=C/CN)C(=C)C	0.0
C=CC(C=C)O/C=C/N(C)C	58.9

C5H12OSi (±0.7 kJ/mol):

isomer	relative enthalpy (kJ/mol)
COC/C(C)=C\[SiH3]	0.0
COC/C(C)=C/[SiH3]	2.3

C3H3F3O (±0.7 kJ/mol):

isomer	relative enthalpy (kJ/mol)
FC(F)[C@H]1O[C@H]1F	0.0
FC(F)[C@H]1O[C@@H]1F	0.8

C6H4N2O4 (±0.9 kJ/mol):

isomer	relative enthalpy (kJ/mol)
N#C[C@H]1C(=O)NC(=O)[C@H]1C(=O)O	9.6
N#C[C@H]1C(=O)NC(=O)[C@@H]1C(=O)O	0.0

C10H16O (±0.9 kJ/mol):

isomer	relative enthalpy (kJ/mol)
C=C(C)/C=C\[C@H](C=O)C(C)C	15.9
C=C(C)/C=C/[C@H](C=O)C(C)C	0.0

C11H14N4O2S (±3 kJ/mol):

isomer	relative enthalpy (kJ/mol)
Cc1ccc(C)c(N(C)S(=O)(=O)c2nc[nH]n2)c1	25.0
CC(C)N(c1ccccc1)S(=O)(=O)c1cn[nH]n1	81.0
CNc1ccc(Nc2ccc(S(N)(=O)=O)cc2)[nH]1	0.0
CC[C@H]1CO[C@H](/C=C/n2nc(O)nc2SC#N)C1	109.9
CCOc1c(SC)cncc1N(C)c1ncno1	126.1
COc1c(C)ccc([C@H](O)c2nnsn2)c1CN	72.2
O=S(=O)(N[C@H]1CCCN1)c1cccc2[nH]ncc12	10.1
O/N=C/[C@](O)(C#CC1CCCCC1)c1nnns1	387.3